**Calculated reaction enthalpies from bond strengths (gas phase, 298.15 K, bond dissociation enthalpies in kcal/mol, ±0.5 kcal/mol)**

C#Cc1cccc(Cl)c1 + S -> C#Cc1ccc(S)c(Cl)c1 + [H][H]; broken C-H in C#Cc1cccc(Cl)c1 114.8, S-H in S 90.9; formed C-S in C#Cc1ccc(S)c(Cl)c1 89.8, H-H in [H][H] 104.1; ΔH 205.7 - 193.9 = 11.8 kcal/mol